## Deprotonation enthalpies, computed (gas phase, 298.15 K, ±1.9 kJ/mol)

### NC(S)C(=O)OCBr

ion formed: atom; deprotonation enthalpy (kJ/mol)
- NC([S-])C(=O)OCBr: S; 1412
- N[C-](S)C(=O)OCBr: C; 1460

### NC(S)C(=O)OCF

- NC([S-])C(=O)OCF: S; 1413
- N[C-](S)C(=O)OCF: C; 1483